# Conformers (computed, gas phase, atoms numbered as in the SMILES, hydrogens last, ±0.4 kJ/mol)

## CN[C@H]1CCC[C@H](C[C@H]2C[C@H](C[N+](=O)[O-])CO2)C[C@@H]1Br

| conformer | shape | relative energy (kJ/mol) |
| --- | --- | --- |
| 1 | C1-N2-C3-C4 78°; C6-C7-C8-C9 169°; C7-C8-C9-C10 -172°; C10-C11-C12-N13 -56°; C11-C12-N13-O14 -93° | 0.0 |
| 2 | C1-N2-C3-C4 77°; C6-C7-C8-C9 161°; C7-C8-C9-C10 -49°; C10-C11-C12-N13 179°; C11-C12-N13-O14 -91° | 2.1 |
| 3 | C1-N2-C3-C4 67°; C6-C7-C8-C9 -177°; C7-C8-C9-C10 -172°; C10-C11-C12-N13 61°; C11-C12-N13-O14 -106° | 3.6 |
| 4 | C1-N2-C3-C4 76°; C6-C7-C8-C9 171°; C7-C8-C9-C10 89°; C10-C11-C12-N13 63°; C11-C12-N13-O14 64° | 4.3 |
| 5 | C1-N2-C3-C4 66°; C6-C7-C8-C9 168°; C7-C8-C9-C10 180°; C10-C11-C12-N13 61°; C11-C12-N13-O14 72° | 7.9 |

## CN[C@H]1CCC[C@H](C[C@H]2C[C@@H](C[N+](=O)[O-])CO2)C[C@@H]1Br

| conformer | shape | relative energy (kJ/mol) |
| --- | --- | --- |
| 1 | C1-N2-C3-C4 77°; C6-C7-C8-C9 58°; C7-C8-C9-C10 162°; C10-C11-C12-N13 -62°; C11-C12-N13-O14 -64° | 0.0 |
| 2 | C1-N2-C3-C4 76°; C6-C7-C8-C9 59°; C7-C8-C9-C10 164°; C10-C11-C12-N13 -63°; C11-C12-N13-O14 106° | 3.5 |
| 3 | C1-N2-C3-C4 76°; C6-C7-C8-C9 58°; C7-C8-C9-C10 -86°; C10-C11-C12-N13 -178°; C11-C12-N13-O14 90° | 13.1 |
| 4 | C1-N2-C3-C4 67°; C6-C7-C8-C9 -51°; C7-C8-C9-C10 176°; C10-C11-C12-N13 54°; C11-C12-N13-O14 89° | 14.0 |
| 5 | C1-N2-C3-C4 77°; C6-C7-C8-C9 160°; C7-C8-C9-C10 -177°; C10-C11-C12-N13 179°; C11-C12-N13-O14 -101° | 14.3 |

## CN[C@H]1CCC[C@H](C[C@@H]2C[C@H](C[N+](=O)[O-])CO2)C[C@H]1Br

| conformer | shape | relative energy (kJ/mol) |
| --- | --- | --- |
| 1 | C1-N2-C3-C4 59°; C6-C7-C8-C9 71°; C7-C8-C9-C10 178°; C10-C11-C12-N13 62°; C11-C12-N13-O14 -116° | 0.0 |
| 2 | C1-N2-C3-C4 59°; C6-C7-C8-C9 174°; C7-C8-C9-C10 -59°; C10-C11-C12-N13 61°; C11-C12-N13-O14 -117° | 0.5 |
| 3 | C1-N2-C3-C4 61°; C6-C7-C8-C9 176°; C7-C8-C9-C10 -58°; C10-C11-C12-N13 180°; C11-C12-N13-O14 93° | 4.9 |
| 4 | C1-N2-C3-C4 150°; C6-C7-C8-C9 174°; C7-C8-C9-C10 -58°; C10-C11-C12-N13 -180°; C11-C12-N13-O14 -87° | 6.5 |
| 5 | C1-N2-C3-C4 151°; C6-C7-C8-C9 68°; C7-C8-C9-C10 175°; C10-C11-C12-N13 180°; C11-C12-N13-O14 -83° | 7.8 |

## CN[C@H]1CCC[C@H](C[C@@H]2C[C@@H](C[N+](=O)[O-])CO2)C[C@H]1Br

| conformer | shape | relative energy (kJ/mol) |
| --- | --- | --- |
| 1 | C1-N2-C3-C4 74°; C6-C7-C8-C9 165°; C7-C8-C9-C10 -168°; C10-C11-C12-N13 -61°; C11-C12-N13-O14 108° | 0.0 |
| 2 | C1-N2-C3-C4 67°; C6-C7-C8-C9 175°; C7-C8-C9-C10 -62°; C10-C11-C12-N13 -63°; C11-C12-N13-O14 -74° | 0.8 |
| 3 | C1-N2-C3-C4 67°; C6-C7-C8-C9 61°; C7-C8-C9-C10 173°; C10-C11-C12-N13 -180°; C11-C12-N13-O14 -91° | 2.2 |
| 4 | C1-N2-C3-C4 72°; C6-C7-C8-C9 164°; C7-C8-C9-C10 -63°; C10-C11-C12-N13 -180°; C11-C12-N13-O14 21° | 3.0 |
| 5 | C1-N2-C3-C4 164°; C6-C7-C8-C9 53°; C7-C8-C9-C10 174°; C10-C11-C12-N13 -62°; C11-C12-N13-O14 106° | 8.5 |

## CN1CC[C@H](C2CC2)CC1=O

| conformer | shape | relative energy (kJ/mol) |
| --- | --- | --- |
| 1 | C4-C5-C6-C7 85° | 0.0 |
| 2 | C4-C5-C6-C7 -150° | 5.9 |
| 3 | C4-C5-C6-C7 82° | 13.0 |
| 4 | C4-C5-C6-C7 -44° | 18.2 |

## NCCC(=O)CCCO

| conformer | shape | relative energy (kJ/mol) |
| --- | --- | --- |
| 1 | H10-N1-C2-C3 170°; N1-C2-C3-C4 46°; C2-C3-C4-O5 -120°; C3-C4-C6-C7 -155°; C4-C6-C7-C8 60°; hydrogen bond O9-H···N1 1.99 Å | 0.0 |
| 2 | H10-N1-C2-C3 85°; N1-C2-C3-C4 -49°; C2-C3-C4-O5 -35°; C3-C4-C6-C7 -106°; C4-C6-C7-C8 89°; hydrogen bond O9-H···N1 1.99 Å | 5.7 |
| 3 | H10-N1-C2-C3 -60°; N1-C2-C3-C4 67°; C2-C3-C4-O5 -2°; C3-C4-C6-C7 169°; C4-C6-C7-C8 -81°; hydrogen bond O9-H···O5 2.23 Å | 9.7 |
| 4 | H10-N1-C2-C3 -74°; N1-C2-C3-C4 66°; C2-C3-C4-O5 5°; C3-C4-C6-C7 176°; C4-C6-C7-C8 -75° | 13.2 |
| 5 | H10-N1-C2-C3 -59°; N1-C2-C3-C4 61°; C2-C3-C4-O5 -114°; C3-C4-C6-C7 -98°; C4-C6-C7-C8 -61°; hydrogen bond O9-H···O5 2.01 Å | 13.2 |